Computed positions (Å), a relaxed molecule. Atoms in no particular order

atom x y z
H1 1.332 0.449 0.169
H2 -2.081 -1.077 -0.494
H3 -0.312 0.023 -3.147
C4 -1.190 -0.607 -0.083
C5 0.747 1.135 -0.443
H6 -1.262 -0.142 3.446
C7 -0.546 0.450 -0.923
C8 -0.738 -1.015 1.079
H9 0.669 -0.970 -2.047
H10 -0.016 -0.943 4.174
N11 -0.762 -1.015 3.500
C12 1.235 1.138 -1.909
H13 -1.290 1.201 -1.197
H14 2.287 0.934 -2.095
C15 0.222 0.011 -2.199
H16 0.956 2.060 -2.417
C17 -0.308 -1.452 2.239
H18 0.655 2.088 0.074
H19 0.403 -2.268 2.275

Bonds of each atom but hydrogen, with their lengths:
C4: H2 1.088, C7 1.496, C8 1.312
C5: H1 1.090, C7 1.540, C12 1.545, H18 1.088
C7: C4 1.496, C5 1.540, H13 1.092, C15 1.553
C8: C4 1.312, C17 1.312
N11: H6 1.007, H10 1.008, C17 1.410
C12: C5 1.545, H14 1.088, C15 1.543, H16 1.089
C15: H3 1.088, C7 1.553, H9 1.089, C12 1.543
C17: C8 1.312, N11 1.410, H19 1.083

Double bonds: C4=C8, C8=C17

SMILES: NC=C=CC1CCC1

Atoms in the order of the SMILES: N11, C17, C8, C4, C7, C15, C12, C5